**Computed isomers (gas phase, 298.15 K, from a machine-learned potential, ±0.3 kcal/mol)**

C6H8F2O2S

isomer: enthalpy above the lowest of these (kcal/mol)
C[S@](=O)/C=C\[C@@H](C=O)C(F)F: 0.0
C[S@](=O)/C=C\[C@H](C=O)C(F)F: 0.5
C[S@](=O)/C=C/[C@H](C=O)C(F)F: 0.8
C[S@](=O)/C=C/[C@@H](C=O)C(F)F: 0.9

C14H22N4OS

O[C@H](c1c[nH]nn1)[C@H]1CS[C@H]2C[C@H]3CN[C@H]3CCC[C@H]12: 0.0
O[C@H](c1c[nH]nn1)[C@@H]1CS[C@@H]2C[C@H]3CN[C@H]3CCC[C@H]12: 0.9
O[C@H](c1c[nH]nn1)[C@H]1CS[C@H]2C[C@H]3CN[C@H]3CCC[C@@H]12: 2.1
O[C@H](c1c[nH]nn1)[C@@H]1CS[C@H]2C[C@H]3CN[C@@H]3CCC[C@@H]12: 2.1